**Conformers (calculated, isolated molecules, atoms numbered as in the SMILES, hydrogens last, from a machine-learned potential, ±0.1 kcal/mol)**

C/N=C(/COC)C(C)C:

conformer: shape, energy above the lowest (kcal/mol)
1: N2-C3-C4-O5 122°; C3-C4-O5-C6 -74°; N2-C3-C7-C8 -88°, 0.00
2: N2-C3-C4-O5 128°; C3-C4-O5-C6 179°; N2-C3-C7-C8 144°, 0.25
3: N2-C3-C4-O5 105°; C3-C4-O5-C6 -72°; N2-C3-C7-C8 94°, 1.04
4: N2-C3-C4-O5 105°; C3-C4-O5-C6 180°; N2-C3-C7-C8 -146°, 1.70
5: N2-C3-C4-O5 125°; C3-C4-O5-C6 -70°; N2-C3-C7-C8 77°, 2.14

C/N=C(/COC)CC(=O)OC:

1: N2-C3-C4-O5 126°; C3-C4-O5-C6 -78°; N2-C3-C7-C8 -88°; C3-C7-C8-O9 30°; C7-C8-O10-C11 -179°, 0.00
2: N2-C3-C4-O5 129°; C3-C4-O5-C6 -68°; N2-C3-C7-C8 79°; C3-C7-C8-O9 -113°; C7-C8-O10-C11 -178°, 0.30
3: N2-C3-C4-O5 148°; C3-C4-O5-C6 169°; N2-C3-C7-C8 137°; C3-C7-C8-O9 -33°; C7-C8-O10-C11 178°, 0.46
4: N2-C3-C4-O5 131°; C3-C4-O5-C6 -71°; N2-C3-C7-C8 87°; C3-C7-C8-O9 16°; C7-C8-O10-C11 -178°, 0.62
5: N2-C3-C4-O5 137°; C3-C4-O5-C6 175°; N2-C3-C7-C8 -101°; C3-C7-C8-O9 -142°; C7-C8-O10-C11 -180°, 1.25

C/N=C(/COC)CC(C)=O:

1: N2-C3-C4-O5 125°; C3-C4-O5-C6 -79°; N2-C3-C7-C8 -94°; C3-C7-C8-C9 -132°, 0.00
2: N2-C3-C4-O5 148°; C3-C4-O5-C6 170°; N2-C3-C7-C8 138°; C3-C7-C8-C9 142°, 0.81
3: N2-C3-C4-O5 -133°; C3-C4-O5-C6 -178°; N2-C3-C7-C8 64°; C3-C7-C8-C9 46°, 0.87
4: N2-C3-C4-O5 132°; C3-C4-O5-C6 -70°; N2-C3-C7-C8 87°; C3-C7-C8-C9 -177°, 1.25
5: N2-C3-C4-O5 -138°; C3-C4-O5-C6 -179°; N2-C3-C7-C8 -91°; C3-C7-C8-C9 174°, 1.41